Geometry (computed, isolated molecules, Å, at the energy minimum)

Oc1cccc(Cc2ccsc2)c1, C11H10OS:

23
Oc1cccc(Cc2ccsc2)c1 C11H10OS
O 1.551 -2.821 1.383
C 0.448 -2.256 0.811
C -0.491 -3.116 0.251
C -1.623 -2.581 -0.345
C -1.824 -1.203 -0.383
C -0.887 -0.345 0.183
C -1.111 1.150 0.182
C 0.124 1.938 -0.150
C 0.864 1.781 -1.360
C 1.946 2.608 -1.429
S 2.086 3.583 -0.029
C 0.685 2.883 0.663
C 0.254 -0.881 0.778
H 2.129 -2.122 1.697
H -0.318 -4.182 0.286
H -2.353 -3.243 -0.788
H -2.709 -0.797 -0.855
H -1.900 1.385 -0.535
H -1.477 1.462 1.162
H 0.600 1.076 -2.134
H 2.666 2.695 -2.225
H 0.338 3.204 1.631
H 0.999 -0.219 1.206

Rotational constants (GHz): 1.523, 0.373, 0.333

Oc1cccc(Cl)c1C(F)F, C7H5ClF2O:

16
Oc1cccc(Cl)c1C(F)F C7H5ClF2O
O 2.175 -0.642 0.494
C 0.992 -0.378 -0.105
C 0.915 -0.651 -1.468
C -0.258 -0.402 -2.157
C -1.371 0.120 -1.508
C -1.280 0.394 -0.154
Cl -2.675 1.071 0.627
C -0.113 0.154 0.576
C -0.022 0.500 2.027
F 0.610 -0.506 2.720
F 0.746 1.607 2.210
H 2.087 -0.577 1.449
H 1.785 -1.060 -1.959
H -0.313 -0.618 -3.214
H -2.291 0.319 -2.034
H -0.985 0.667 2.495

Rotational constants (GHz): 1.142, 0.981, 0.579

Oc1cccc(F)c1O[C@H]1CC[C@H]2CC[C@H]2OC1, C14H17FO3:

35
Oc1cccc(F)c1O[C@H]1CC[C@H]2CC[C@H]2OC1 C14H17FO3
O 2.344 -0.280 0.978
C 2.616 0.691 0.081
C 3.814 1.394 0.190
C 4.116 2.398 -0.719
C 3.239 2.722 -1.750
C 2.063 2.005 -1.847
F 1.198 2.277 -2.840
C 1.728 0.991 -0.957
O 0.602 0.232 -1.129
C -0.637 0.863 -0.769
C -1.734 0.022 -1.396
C -1.862 -1.394 -0.839
C -2.508 -1.432 0.534
C -2.534 -2.841 1.179
C -1.262 -2.472 1.978
C -1.567 -1.003 1.688
O -0.426 -0.228 1.392
C -0.708 1.002 0.746
H 1.403 -0.515 0.931
H 4.487 1.144 0.997
H 5.046 2.940 -0.623
H 3.453 3.498 -2.468
H -0.666 1.866 -1.204
H -1.528 -0.019 -2.466
H -2.683 0.550 -1.271
H -2.478 -1.985 -1.521
H -0.878 -1.868 -0.813
H -3.466 -0.910 0.503
H -3.398 -2.984 1.825
H -2.459 -3.682 0.493
H -0.357 -2.775 1.454
H -1.196 -2.777 3.019
H -2.129 -0.527 2.498
H -1.687 1.387 1.046
H 0.053 1.709 1.080

Rotational constants (GHz): 0.928, 0.272, 0.228

Oc1cccc(F)c1O[C@H]1CC[C@H]2CC[C@@H]2OC1, C14H17FO3:

35
Oc1cccc(F)c1O[C@H]1CC[C@H]2CC[C@@H]2OC1 C14H17FO3
O -0.667 0.509 2.545
C -0.653 1.734 1.982
C -1.091 2.819 2.740
C -1.092 4.097 2.202
C -0.664 4.326 0.896
C -0.224 3.242 0.165
F 0.205 3.419 -1.096
C -0.198 1.949 0.676
O 0.332 0.924 -0.063
C -0.545 0.368 -1.051
C 0.287 -0.090 -2.244
C 1.372 -1.125 -1.957
C 0.807 -2.287 -1.179
C 1.671 -3.449 -0.634
C 0.763 -3.458 0.623
C 0.453 -2.001 0.281
O -0.817 -1.468 0.620
C -1.442 -0.693 -0.396
H -0.572 -0.186 1.867
H -1.432 2.633 3.748
H -1.437 4.926 2.801
H -0.658 5.310 0.454
H -1.211 1.156 -1.414
H -0.418 -0.500 -2.974
H 0.729 0.799 -2.694
H 1.807 -1.454 -2.902
H 2.174 -0.667 -1.375
H -0.062 -2.718 -1.686
H 2.678 -3.111 -0.395
H 1.725 -4.356 -1.230
H 1.204 -3.677 1.591
H -0.115 -4.082 0.461
H 1.225 -1.349 0.699
H -2.269 -0.200 0.114
H -1.863 -1.339 -1.171

Rotational constants (GHz): 0.873, 0.286, 0.236